Relaxed molecules: calculated positions (Å); atoms in no particular order

Positions:
H1 0.241 0.902 -2.067
H2 0.643 1.962 1.827
H3 -0.630 0.788 1.534
N4 -1.189 -1.161 -0.126
H5 2.436 -0.561 -0.297
H6 1.276 -0.996 0.952
N7 0.094 0.448 -1.181
H8 2.459 0.258 1.271
C9 -2.166 -2.228 -0.138
C10 0.012 1.525 1.054
N11 -2.474 -3.075 2.323
H12 -1.848 -3.056 -0.774
H13 -3.112 -1.862 -0.535
C14 -0.878 -0.486 -1.258
H15 2.403 2.460 0.152
C16 0.893 0.932 -0.045
S17 -1.670 -0.787 -2.697
H18 1.142 2.847 -1.023
C19 1.763 2.045 -0.624
C20 1.812 -0.162 0.501
H21 -0.626 -1.055 0.696
C22 -2.352 -2.708 1.234
H23 2.397 1.660 -1.423
H24 -0.625 2.306 0.643

Bonds of each atom but hydrogen, with their lengths:
N4: C9 1.447, C14 1.354, H21 1.002
N7: H1 1.006, C14 1.350, C16 1.471
C9: N4 1.447, H12 1.091, H13 1.089, C22 1.465
C10: H2 1.089, H3 1.089, C16 1.528, H24 1.088
N11: C22 1.156
C14: N4 1.354, N7 1.350, S17 1.670
C16: N7 1.471, C10 1.528, C19 1.527, C20 1.530
S17: C14 1.670
C19: H15 1.088, C16 1.527, H18 1.090, H23 1.090
C20: H5 1.089, H6 1.089, H8 1.090, C16 1.530
C22: C9 1.465, N11 1.156

Double bond: C14=S17
Triple bond: N11#C22

SMILES: CC(C)(C)NC(=S)NCC#N

Atoms in the order of the SMILES: C19, C16, C10, C20, N7, C14, S17, N4, C9, C22, N11

---

Positions:
N1 0.113 0.796 -0.238
O2 1.027 -1.960 2.398
H3 2.172 -3.418 -0.094
H4 0.494 -3.913 0.059
C5 0.338 -0.063 0.650
O6 0.699 -1.322 0.247
H7 -1.399 1.580 -2.377
C8 -1.761 2.539 -2.019
H9 0.372 2.848 -0.185
C10 1.355 -3.544 0.614
S11 -1.985 2.493 -0.233
H12 -0.266 2.189 1.336
C13 -0.294 2.101 0.245
H14 -2.734 2.749 -2.455
H15 1.633 -4.246 1.391
H16 -1.066 3.328 -2.297
H17 0.276 0.068 1.727
C18 1.022 -2.224 1.230

Bonds of each atom but hydrogen, with their lengths:
N1: C5 1.256, C13 1.450
O2: C18 1.197
C5: N1 1.256, O6 1.370, H17 1.087
O6: C5 1.370, C18 1.373
C8: H7 1.086, S11 1.801, H14 1.087, H16 1.088
C10: H3 1.088, H4 1.089, H15 1.083, C18 1.494
S11: C8 1.801, C13 1.800
C13: N1 1.450, H9 1.089, S11 1.800, H12 1.095
C18: O2 1.197, O6 1.373, C10 1.494

Double bonds: N1=C5, O2=C18

N1=C5 E: C13 and O6 on opposite sides

SMILES: CSC/N=C/OC(C)=O

Atoms in the order of the SMILES: C8, S11, C13, N1, C5, O6, C18, C10, O2

---

Positions:
C1 -0.866 -1.921 0.919
H2 0.416 3.832 0.933
N3 0.516 -1.860 -1.192
H4 -0.900 -2.193 1.985
C5 -0.722 2.406 -0.298
O6 -1.850 -1.503 0.350
C7 0.440 -2.097 0.247
H8 -0.403 -1.527 -1.481
H9 2.209 -0.928 -0.307
C10 -0.551 1.049 -0.686
C11 0.289 2.854 0.503
S12 1.452 1.631 0.788
H13 1.068 -2.889 0.634
H14 -1.251 0.513 -1.308
C15 1.128 -0.874 -0.319
H16 -1.556 3.019 -0.601
C17 0.585 0.489 -0.170

Bonds of each atom but hydrogen, with their lengths:
C1: H4 1.101, O6 1.211, C7 1.479
N3: C7 1.460, H8 1.019, C15 1.452
C5: C10 1.422, C11 1.365, H16 1.078
O6: C1 1.211
C7: C1 1.479, N3 1.460, H13 1.082, C15 1.513
C10: C5 1.422, H14 1.079, C17 1.368
C11: H2 1.076, C5 1.365, S12 1.712
S12: C11 1.712, C17 1.724
C15: N3 1.452, C7 1.513, H9 1.082, C17 1.475
C17: C10 1.368, S12 1.724, C15 1.475

Double bond: C1=O6
Aromatic bonds: C5:C10, C5:C11, C10:C17, C11:S12, S12:C17

SMILES: O=C[C@H]1N[C@H]1c1cccs1

Atoms in the order of the SMILES: O6, C1, C7, N3, C15, C17, C10, C5, C11, S12